## Reaction enthalpies from bond strengths (calculated, gas phase, 298.15 K, bond dissociation enthalpies in kcal/mol, machine-learned potential, ±0.6 kcal/mol)

COC(=O)c1nc(C(C)(C)C)cs1 + ammonia (N) -> methylamine (CN) + COC(=O)c1nc(C(C)C)cs1: ΔH 13.6 kcal/mol
  broken: C-C in COC(=O)c1nc(C(C)(C)C)cs1 78.0, N-H in ammonia (N) 107.2
  formed: C-N in methylamine (CN) 84.2, C-H in COC(=O)c1nc(C(C)C)cs1 87.4